## Computed electron affinities of radicals (isolated molecules, 298.15 K, from a machine-learned potential, ±0.5 kcal/mol)

{"radical": "[O]CCCOC(F)(F)F", "anion": "[O-]CCCOC(F)(F)F", "electron_affinity_kcal_per_mol": 52.4}
{"radical": "N#CC=CC([O])=O", "anion": "N#CC=CC(=O)[O-]", "electron_affinity_kcal_per_mol": 96.2}
{"radical": "C=CC(OC(=O)[CH]F)c1ccc(C#N)cc1", "anion": "C=CC(OC(=O)[CH-]F)c1ccc(C#N)cc1", "electron_affinity_kcal_per_mol": 50.4}
{"radical": "[CH2]C(=O)OCOC(=O)C(N)CN", "anion": "[CH2-]C(=O)OCOC(=O)C(N)CN", "electron_affinity_kcal_per_mol": 54.2}
{"radical": "CC(=O)OCOC(=O)[C](N)CN", "anion": "CC(=O)OCOC(=O)[C-](N)CN", "electron_affinity_kcal_per_mol": 33.8}
{"radical": "CC(=O)OCOC(=O)C([NH])CN", "anion": "CC(=O)OCOC(=O)C([NH-])CN", "electron_affinity_kcal_per_mol": 40.3}
{"radical": "CC(=O)OCOC(=O)C(N)C[NH]", "anion": "CC(=O)OCOC(=O)C(N)C[NH-]", "electron_affinity_kcal_per_mol": 34.1}
{"radical": "C=C[C](SC=CCC)C(C)=O", "anion": "C=C[C-](SC=CCC)C(C)=O", "electron_affinity_kcal_per_mol": 49.4}
{"radical": "[CH2]C(=O)C(C=C)SC=CCC", "anion": "C=CC(SC=CCC)C([CH2-])=O", "electron_affinity_kcal_per_mol": 52.1}
{"radical": "[NH]C(=O)C1COC(CO)C1", "anion": "[NH-]C(=O)C1COC(CO)C1", "electron_affinity_kcal_per_mol": 76.7}
{"radical": "NC(=O)[C]1COC(CO)C1", "anion": "NC(=O)[C-]1COC(CO)C1", "electron_affinity_kcal_per_mol": 39.3}
{"radical": "O=CC=C[S]", "anion": "O=CC=C[S-]", "electron_affinity_kcal_per_mol": 71.6}
{"radical": "[CH2]S(=O)(=O)c1ccnc(N)n1", "anion": "[CH2-]S(=O)(=O)c1ccnc(N)n1", "electron_affinity_kcal_per_mol": 59.3}
{"radical": "CS(=O)(=O)c1ccnc([NH])n1", "anion": "CS(=O)(=O)c1ccnc([NH-])n1", "electron_affinity_kcal_per_mol": 71.9}